**Calculated conformers (gas phase, atoms numbered as in the SMILES, hydrogens last, ±0.004 eV)**

**C#CBCP(C)C**

| conformer | shape | ΔE (eV) |
| --- | --- | --- |
| 1 | C2-B3-C4-P5 -96°; B3-C4-P5-C6 77° | 0.000 |
| 2 | C2-B3-C4-P5 -96°; B3-C4-P5-C6 -58° | 0.005 |
| 3 | C2-B3-C4-P5 -89°; B3-C4-P5-C6 -174° | 0.023 |
| 4 | C2-B3-C4-P5 -83°; B3-C4-P5-C6 -167° | 0.024 |

**C#CBC[S@](C)=O**

| conformer | shape | ΔE (eV) |
| --- | --- | --- |
| 1 | C2-B3-C4-S5 -13°; B3-C4-S5-C6 -69° | 0.000 |
| 2 | C2-B3-C4-S5 -154°; B3-C4-S5-C6 174° | 0.015 |
| 3 | C2-B3-C4-S5 -171°; B3-C4-S5-C6 63° | 0.033 |
| 4 | C2-B3-C4-S5 177°; B3-C4-S5-C6 64° | 0.034 |

**C#CBCc1ccc(C#N)cc1**

| conformer | shape | ΔE (eV) |
| --- | --- | --- |
| 1 | C2-B3-C4-C5 1°; B3-C4-C5-C6 -89° | 0.000 |
| 2 | C2-B3-C4-C5 92°; B3-C4-C5-C6 -89° | 0.006 |
| 3 | C2-B3-C4-C5 180°; B3-C4-C5-C6 -90° | 0.033 |